Calculated tautomers (gas phase, 298.15 K, machine-learned potential, ±1.5 kJ/mol)

{"tautomer_a": "O=C(O)CC1CC1S", "tautomer_b": "OC(O)=CC1CC1S", "delta_h_a_to_b_kj_per_mol": 102, "delta_g_a_to_b_kj_per_mol": 102, "b_at_equilibrium": "<1"}